Proton affinities of C=CC(OC=N)c1ccco1, computed (gas phase, 298.15 K, ±2 kJ/mol)

ion formed: atom | proton affinity (kJ/mol)
C=CC(OC=[NH2+])c1ccco1: N | 943